Proton affinities of C=NC(=O)CCF (calculated, isolated molecules, 298.15 K, ±0.4 kcal/mol)

| ion formed | atom | proton affinity (kcal/mol) |
| --- | --- | --- |
| C=[NH+]C(=O)CCF | N | 208.7 |
| C=NC(=[OH+])CCF | O | 200.3 |